# Enthalpies of isomers (calculated, gas phase, 298.15 K, ±0.2 kcal/mol)

## C10H14N2

| isomer | relative enthalpy (kcal/mol) |
| --- | --- |
| C/N=C(\CCN)c1ccccc1 | 0.0 |
| C/N=C(/CCN)c1ccccc1 | 0.2 |

## C11H20O

| isomer | relative enthalpy (kcal/mol) |
| --- | --- |
| C1CC[C@H]2CCCCO[C@@H]2CC1 | 0.0 |
| C1CC[C@H]2CCCCO[C@H]2CC1 | 0.7 |

## C8H17N2P

| isomer | relative enthalpy (kcal/mol) |
| --- | --- |
| C=C[C@H](CN)N/C=C/P(C)C | 0.0 |
| C=C[C@H](CN)N/C=C\P(C)C | 1.2 |

## C7H11O3P

| isomer | relative enthalpy (kcal/mol) |
| --- | --- |
| CP(C)/C=C/C(=O)OCC=O | 0.0 |
| CP(C)/C=C\C(=O)OCC=O | 0.8 |